Conformers (calculated, isolated molecules, atoms numbered as in the SMILES, hydrogens last, ±0.4 kJ/mol):

**FC(F)CCC(Cl)Cl**

conformer: shape | relative energy (kJ/mol)
1: F1-C2-C4-C5 -59°; C2-C4-C5-C6 180°; C4-C5-C6-Cl7 -61° | 0.00
2: F1-C2-C4-C5 -58°; C2-C4-C5-C6 -174°; C4-C5-C6-Cl7 175° | 1.87
3: F1-C2-C4-C5 -65°; C2-C4-C5-C6 71°; C4-C5-C6-Cl7 -178° | 2.01
4: F1-C2-C4-C5 -177°; C2-C4-C5-C6 -96°; C4-C5-C6-Cl7 60° | 6.61
5: F1-C2-C4-C5 -178°; C2-C4-C5-C6 -96°; C4-C5-C6-Cl7 -175° | 7.97

**FC(F)CC[C@@H](F)Cl**

1: F1-C2-C4-C5 -59°; C2-C4-C5-C6 177°; C4-C5-C6-F7 -58° | 0.00
2: F1-C2-C4-C5 58°; C2-C4-C5-C6 177°; C4-C5-C6-F7 60° | 1.99
3: F1-C2-C4-C5 -180°; C2-C4-C5-C6 -176°; C4-C5-C6-F7 176° | 2.01
4: F1-C2-C4-C5 56°; C2-C4-C5-C6 77°; C4-C5-C6-F7 58° | 2.55
5: F1-C2-C4-C5 175°; C2-C4-C5-C6 69°; C4-C5-C6-F7 -64° | 2.78

**FC[C@@H](Cl)CCc1ccco1**

1: F1-C2-C3-Cl4 176°; C2-C3-C5-C6 178°; C3-C5-C6-C7 -58°; C5-C6-C7-C8 113° | 0.00
2: F1-C2-C3-Cl4 -73°; C2-C3-C5-C6 59°; C3-C5-C6-C7 59°; C5-C6-C7-C8 93° | 7.16
3: F1-C2-C3-Cl4 69°; C2-C3-C5-C6 -71°; C3-C5-C6-C7 61°; C5-C6-C7-C8 -126° | 7.32
4: F1-C2-C3-Cl4 65°; C2-C3-C5-C6 177°; C3-C5-C6-C7 -176°; C5-C6-C7-C8 -116° | 7.39
5: F1-C2-C3-Cl4 -69°; C2-C3-C5-C6 172°; C3-C5-C6-C7 -64°; C5-C6-C7-C8 -97° | 7.70